Vibrations (computed, gas phase, harmonic):

C=Cc1nnnc(C(=O)[C@@]23CCC[C@H](N)[C@]2(C#N)CCN3)c1Cl, C15H17ClN6O

Vibrational wavenumbers, cm⁻¹: 22, 32, 45, 73, 84, 95, 110, 126, 133, 139, 153, 194, 210, 219, 232, 245, 256, 266, 301, 310, 345, 355, 378, 404, 422, 437, 452, 494, 500, 513, 545, 548, 558, 616, 627, 633, 702, 741, 745, 769, 786, 834, 835, 845, 861, 879, 897, 912, 932, 949, 966, 982, 988, 992, 1014, 1034, 1045, 1052, 1060, 1084, 1090, 1112, 1122, 1129, 1150, 1166, 1195, 1222, 1229, 1256, 1268, 1280, 1300, 1313, 1324, 1330, 1334, 1353, 1361, 1365, 1384, 1393, 1402, 1435, 1454, 1487, 1492, 1498, 1501, 1505, 1511, 1528, 1572, 1662, 1674, 1763, 2277, 3022, 3037, 3042, 3044, 3062, 3080, 3084, 3095, 3099, 3114, 3151, 3165, 3208, 3265, 3488, 3510, 3573
Zero-point energy: 197.9 kcal/mol
Entropy at 298.15 K (vibrations below 60 cm^-1 counted as 60): 624.6 J/(mol K)
Rotational constants (GHz): 0.517, 0.165, 0.146

C=Cc1nnnn1CC(=O)n1cnnc1, C7H7N7O

Vibrational wavenumbers, cm⁻¹: 15, 58, 62, 92, 107, 143, 164, 205, 244, 292, 309, 390, 498, 533, 575, 594, 628, 666, 671, 708, 726, 783, 839, 849, 878, 937, 959, 969, 982, 1007, 1012, 1037, 1061, 1090, 1123, 1141, 1228, 1244, 1267, 1291, 1319, 1336, 1340, 1374, 1426, 1440, 1477, 1492, 1532, 1545, 1557, 1687, 1792, 3091, 3154, 3165, 3185, 3266, 3267, 3292
Zero-point energy: 98.8 kcal/mol
Entropy at 298.15 K (vibrations below 60 cm^-1 counted as 60): 472.1 J/(mol K)
Rotational constants (GHz): 1.014, 0.454, 0.382

C=Cc1nnns1, C3H3N3S

Vibrational wavenumbers, cm⁻¹: 74, 195, 252, 452, 493, 565, 646, 657, 725, 731, 932, 956, 1011, 1021, 1048, 1265, 1290, 1312, 1405, 1488, 1679, 3153, 3199, 3254
Zero-point energy: 39.7 kcal/mol
Entropy at 298.15 K (vibrations below 60 cm^-1 counted as 60): 332.1 J/(mol K)
Rotational constants (GHz): 5.446, 1.950, 1.436

C=Cc1nnoc1C(=O)N[C@@H](O[C@@H](O)c1nncs1)[N+](=O)[O-], C9H8N6O6S

Vibrational wavenumbers, cm⁻¹: 14, 17, 26, 37, 42, 49, 69, 79, 87, 93, 176, 191, 198, 214, 238, 268, 280, 303, 337, 353, 369, 426, 456, 483, 504, 505, 548, 576, 593, 614, 621, 646, 656, 671, 687, 725, 746, 782, 797, 814, 835, 842, 873, 900, 917, 981, 993, 1009, 1026, 1047, 1072, 1113, 1138, 1160, 1183, 1207, 1244, 1257, 1263, 1321, 1332, 1339, 1343, 1374, 1395, 1414, 1442, 1443, 1474, 1486, 1520, 1546, 1632, 1642, 1679, 1756, 3107, 3138, 3170, 3188, 3248, 3278, 3623, 3729
Zero-point energy: 124.3 kcal/mol
Entropy at 298.15 K (vibrations below 60 cm^-1 counted as 60): 625.7 J/(mol K)
Rotational constants (GHz): 0.567, 0.116, 0.108

C=Cc1nnoc1C(=O)N[C@@H](O[C@H](O)c1nncs1)[N+](=O)[O-], C9H8N6O6S

Vibrational wavenumbers, cm⁻¹: 13, 23, 30, 34, 40, 48, 79, 96, 99, 113, 131, 182, 195, 220, 234, 274, 283, 321, 323, 364, 394, 428, 455, 475, 507, 542, 567, 576, 603, 621, 626, 639, 653, 667, 680, 687, 747, 782, 798, 810, 839, 849, 870, 919, 927, 960, 974, 996, 1028, 1047, 1075, 1095, 1114, 1163, 1206, 1220, 1240, 1258, 1271, 1318, 1321, 1336, 1363, 1385, 1409, 1416, 1444, 1446, 1466, 1473, 1521, 1548, 1626, 1629, 1702, 1751, 3065, 3162, 3164, 3212, 3248, 3262, 3576, 3701
Zero-point energy: 124.3 kcal/mol
Entropy at 298.15 K (vibrations below 60 cm^-1 counted as 60): 621.3 J/(mol K)
Rotational constants (GHz): 0.664, 0.117, 0.105

C=Cc1nonc1C[C@@H](C[C@@H]1NCCC[C@@H]1O)C(=O)OC, C14H21N3O4

Vibrational wavenumbers, cm⁻¹: 17, 20, 28, 39, 48, 55, 96, 115, 133, 144, 161, 180, 194, 215, 242, 246, 273, 284, 295, 330, 343, 354, 395, 424, 477, 495, 500, 509, 539, 597, 615, 641, 660, 664, 697, 740, 776, 787, 802, 807, 859, 870, 892, 918, 929, 940, 947, 955, 986, 1005, 1008, 1023, 1026, 1048, 1049, 1058, 1077, 1094, 1122, 1136, 1151, 1156, 1185, 1190, 1208, 1213, 1224, 1231, 1251, 1270, 1277, 1295, 1311, 1320, 1343, 1351, 1361, 1371, 1376, 1397, 1412, 1420, 1424, 1432, 1434, 1457, 1476, 1480, 1482, 1491, 1494, 1497, 1498, 1506, 1512, 1523, 1597, 1693, 1791, 2941, 2952, 3027, 3042, 3046, 3060, 3067, 3070, 3090, 3091, 3092, 3098, 3100, 3116, 3151, 3172, 3185, 3187, 3261, 3530, 3750
Zero-point energy: 221.6 kcal/mol
Entropy at 298.15 K (vibrations below 60 cm^-1 counted as 60): 621.1 J/(mol K)
Rotational constants (GHz): 0.547, 0.183, 0.159